## Conformers of O=C/C=C/Cc1ccco1 (calculated, gas phase, atoms numbered as in the SMILES, hydrogens last, ±0.1 kcal/mol)

conformer: shape | ΔE (kcal/mol)
1: O1-C2-C3-C4 -179°; C3-C4-C5-C6 5°; C4-C5-C6-C7 -104° | 0.00
2: O1-C2-C3-C4 180°; C3-C4-C5-C6 -120°; C4-C5-C6-C7 -114° | 0.19
3: O1-C2-C3-C4 179°; C3-C4-C5-C6 -126°; C4-C5-C6-C7 112° | 0.25
4: O1-C2-C3-C4 0°; C3-C4-C5-C6 2°; C4-C5-C6-C7 -103° | 1.80
5: O1-C2-C3-C4 1°; C3-C4-C5-C6 -118°; C4-C5-C6-C7 14° | 2.22